## Calculated enthalpies of isomers (gas phase, 298.15 K)

### C7H10O5 (±0.2 kcal/mol)

| isomer | ΔH relative to the lowest isomer listed (kcal/mol) |
| --- | --- |
| COCC(=O)/C=C(/O)CC(=O)O | 5.9 |
| COCC(=O)/C=C(\O)CC(=O)O | 0.0 |

### C12H13N3O2S2 (±0.8 kcal/mol)

| isomer | ΔH relative to the lowest isomer listed (kcal/mol) |
| --- | --- |
| OC[C@H](C[C@H]1OCSc2nncnc21)c1ccsc1 | 37.3 |
| NN/C(=C/c1ccccc1)c1ccc(S(N)(=O)=O)s1 | 33.2 |
| CSc1cc[nH]c1/N=C/c1cnccc1S(C)(=O)=O | 21.5 |
| CNc1nc(/C=N/c2cccc(S(C)(=O)=O)c2)cs1 | 13.1 |
| CC(=O)[C@]1(C#N)C[C@H]1[C@H](Sc1nc(C)cs1)C(N)=O | 0.4 |
| O=S(=O)(Nc1ccccn1)c1cc2c([nH]1)CCSC2 | 0.0 |

### C12H11ClN2 (±0.2 kcal/mol)

| isomer | ΔH relative to the lowest isomer listed (kcal/mol) |
| --- | --- |
| C=C[C@H](N/C=C/C#N)c1ccc(Cl)cc1 | 0.7 |
| C=C[C@H](N/C=C\C#N)c1ccc(Cl)cc1 | 0.0 |

### C6H10O3Si (±0.2 kcal/mol)

| isomer | ΔH relative to the lowest isomer listed (kcal/mol) |
| --- | --- |
| CC(=O)COC(=O)/C=C/[SiH3] | 0.6 |
| CC(=O)COC(=O)/C=C\[SiH3] | 0.0 |